**Reaction enthalpies from bond strengths (computed, isolated molecules, 298.15 K, bond dissociation enthalpies in kJ/mol, from a machine-learned potential, ±2 kJ/mol)**

COC(=O)c1cc(C=O)n[nH]1 + O (water) -> CO (methanol) + O=Cc1cc(C(=O)O)[nH]n1
Broken: C-O in COC(=O)c1cc(C=O)n[nH]1 382.8, O-H in O (water) 496.4
Formed: C-O in CO (methanol) 384.1, O-H in O=Cc1cc(C(=O)O)[nH]n1 472.2
ΔH = 879.2 - 856.3 = 22.9 kJ/mol

CCC(=O)COS(=O)(=O)O + S (hydrogen sulfide) -> O=S(=O)(O)OCS + CCC=O (propanal)
Broken: C-C in CCC(=O)COS(=O)(=O)O 367.1, S-H in S (hydrogen sulfide) 380.5
Formed: C-S in O=S(=O)(O)OCS 320.4, C-H in CCC=O (propanal) 373.7
ΔH = 747.6 - 694.1 = 53.5 kJ/mol